Computed geometry and vibrations of C=C(CO/C=C/OC(F)(F)F)[C@H]1CO1, C8H9F3O3 (isolated molecules, Å, at the energy minimum)

23
C8H9F3O3
F 2.7734 4.8769 -0.7015
C 1.4892 1.6894 -0.5685
C -0.0318 -3.1651 0.2340
H -0.2304 1.8939 -1.7555
H 2.1245 1.1580 0.1199
O -2.7103 -2.7908 1.0984
C 0.3504 -0.7229 0.1622
O -0.3057 0.1183 -0.7852
H -2.8496 -2.4062 -0.9859
O 2.0008 2.8961 -1.0553
F 3.0217 3.4086 0.8566
H 0.9774 -3.3370 -0.1121
H -2.0012 -0.8513 1.5569
H 1.3350 -1.0091 -0.2142
C 0.3175 1.2817 -1.0550
C 2.2116 3.8374 -0.1163
C -3.0388 -1.9603 -0.0182
H -3.9521 -1.3901 0.0885
C -1.8897 -1.6583 0.8389
H 0.4800 -0.1607 1.0940
H -0.6537 -4.0183 0.4614
F 1.0827 4.2376 0.4676
C -0.5011 -1.9279 0.3892

Vibrational wavenumbers, cm⁻¹: 19, 32, 46, 65, 70, 87, 152, 169, 253, 268, 297, 338, 362, 394, 436, 463, 530, 572, 628, 639, 686, 721, 750, 781, 797, 880, 903, 928, 950, 952, 989, 1002, 1035, 1055, 1103, 1160, 1166, 1174, 1209, 1242, 1253, 1260, 1283, 1298, 1310, 1334, 1353, 1400, 1448, 1458, 1513, 1527, 1710, 1720, 3000, 3066, 3115, 3124, 3156, 3217, 3222, 3244, 3253
Zero-point energy: 105.2 kcal/mol
Entropy at 298.15 K (vibrations below 60 cm^-1 counted as 60): 500.1 J/(mol K)
Rotational constants (GHz): 1.955, 0.218, 0.212